## Vibrations of C#C[C@@H]1CS[C@@H](/C=N\O)[C@]1(OC(F)(F)F)[Si](C)(C)CBr, C11H15BrF3NO2SSi, calculated (isolated molecules, harmonic)

Frequencies (harmonic, cm-1): 28, 46, 47, 58, 70, 77, 88, 94, 108, 112, 123, 138, 144, 153, 176, 184, 192, 212, 220, 221, 239, 266, 270, 324, 365, 392, 403, 422, 452, 497, 520, 551, 587, 593, 625, 649, 655, 661, 669, 670, 674, 694, 712, 726, 746, 774, 785, 818, 835, 836, 852, 873, 901, 922, 937, 977, 1017, 1022, 1046, 1095, 1098, 1144, 1176, 1177, 1189, 1232, 1239, 1251, 1294, 1295, 1299, 1306, 1313, 1336, 1346, 1402, 1438, 1460, 1465, 1472, 1475, 1496, 1700, 2175, 3038, 3044, 3071, 3095, 3098, 3118, 3122, 3137, 3137, 3148, 3161, 3165, 3208, 3457, 3840
Zero-point energy: 157.5 kcal/mol
Entropy at 298.15 K (vibrations below 60 cm^-1 counted as 60): 681.0 J/(mol K)
Rotational constants (GHz): 0.313, 0.178, 0.156